Calculated positions (bohr) and forces (hartree/bohr, ±0.00018), one bond to hydrogen stretched or pressed. Atoms in the order of the SMILES, hydrogens last

molecule,bond,relaxed length (bohr),length (bohr),"force on H, away from its neighbour (hartree/bohr)",energy above the relaxed shape (hartree)
COC1C=CC=CC=C1,C1–H11,2.052,1.806,0.1263,0.0137
C=C[C@@H](CC#N)N/C=C/COC,C12–H25,2.064,2.271,-0.0494,0.0056
CN(/C=C\[C@@H]1CO1)CC(F)(F)F,C8–H22,2.060,2.473,-0.0767,0.0195
C=CC[C@@H](C=C)S/C=C/C(C)C,C2–H15,2.047,2.458,-0.0797,0.0200

# COC1C=CC=CC=C1

atom x y z Fx Fy Fz
C1 -4.512 -2.196 2.150 0.1039 -0.0153 -0.0591
O2 -3.616 0.247 1.570 0.0025 0.0006 -0.0014
C3 -1.290 0.177 0.267 -0.0006 0.0007 0.0007
C4 -0.743 2.754 -0.739 0.0005 0.0001 -0.0004
C5 1.140 3.132 -2.406 -0.0001 0.0000 0.0002
C6 2.957 1.232 -3.150 0.0002 -0.0001 -0.0003
C7 3.863 -0.648 -1.650 -0.0004 0.0002 0.0001
C8 3.177 -1.053 0.964 0.0003 -0.0001 0.0004
C9 0.883 -0.558 1.939 -0.0004 0.0000 -0.0004
H10 -4.839 -3.290 0.426 0.0018 -0.0003 -0.0007
H11 -6.073 -1.992 3.036 -0.1092 0.0147 0.0618
H12 -3.187 -3.235 3.346 0.0016 -0.0005 -0.0010
H13 -1.397 -1.162 -1.321 0.0000 0.0000 0.0000
H14 -1.948 4.280 -0.108 -0.0001 0.0000 0.0000
H15 1.355 4.988 -3.240 0.0000 -0.0001 -0.0001
H16 3.843 1.474 -4.981 -0.0002 0.0000 0.0004
H17 5.408 -1.772 -2.384 0.0001 0.0000 -0.0002
H18 4.652 -1.738 2.207 -0.0001 0.0001 -0.0002
H19 0.536 -0.664 3.953 0.0001 -0.0001 0.0001

# C=C[C@@H](CC#N)N/C=C/COC

atom x y z Fx Fy Fz
C1 -5.807 5.067 0.547 0.0000 -0.0004 -0.0001
C2 -5.105 2.754 -0.142 0.0001 0.0005 0.0003
C3 -2.514 1.702 0.307 0.0003 0.0000 -0.0002
C4 -2.591 -0.468 2.267 0.0001 0.0000 0.0000
C5 -4.163 -2.543 1.348 0.0002 0.0001 0.0001
N6 -5.409 -4.127 0.504 -0.0002 -0.0003 -0.0001
N7 -1.421 0.902 -2.069 -0.0001 0.0000 0.0000
C8 1.088 0.185 -2.212 -0.0005 0.0002 0.0001
C9 2.918 0.646 -0.522 0.0010 0.0001 -0.0002
C10 5.598 -0.113 -0.984 -0.0006 0.0006 -0.0005
O11 6.499 -1.931 0.774 -0.0027 -0.0036 0.0001
C12 5.395 -4.327 0.414 -0.0421 0.0039 0.0055
H13 -4.499 6.350 1.455 0.0002 0.0001 0.0000
H14 -7.705 5.739 0.218 -0.0001 0.0000 0.0000
H15 -6.447 1.495 -1.045 -0.0003 -0.0002 -0.0002
H16 -1.319 3.190 1.087 0.0000 0.0000 0.0001
H17 -0.688 -1.186 2.590 0.0000 0.0000 0.0000
H18 -3.348 0.217 4.054 0.0000 0.0000 0.0001
H19 -2.598 -0.104 -3.174 0.0000 -0.0001 -0.0001
H20 1.560 -0.773 -3.958 0.0000 -0.0001 -0.0002
H21 2.526 1.592 1.249 -0.0001 0.0001 0.0003
H22 5.798 -0.844 -2.914 0.0000 0.0000 -0.0001
H23 6.867 1.493 -0.773 0.0001 0.0001 0.0000
H24 5.791 -5.044 -1.489 -0.0024 0.0007 0.0007
H25 3.144 -4.278 0.708 0.0489 -0.0018 -0.0066
H26 6.232 -5.591 1.795 -0.0017 0.0000 0.0010

# CN(/C=C\[C@@H]1CO1)CC(F)(F)F

atom x y z Fx Fy Fz
C1 -1.389 -0.008 -2.617 -0.0007 0.0003 -0.0011
N2 -1.063 1.584 -0.414 -0.0015 0.0043 0.0043
C3 1.072 1.506 1.071 0.0014 -0.0005 0.0010
C4 3.047 -0.096 1.017 -0.0004 0.0003 -0.0002
C5 3.311 -2.417 -0.500 0.0002 -0.0006 -0.0001
C6 5.730 -3.737 -0.669 0.0000 -0.0002 0.0002
O7 4.849 -2.286 -2.764 -0.0002 0.0001 -0.0002
C8 -3.206 2.962 0.491 0.0220 0.0502 0.0336
C9 -4.951 1.427 2.171 0.0020 0.0046 0.0039
F10 -6.939 2.814 2.887 -0.0003 -0.0004 -0.0003
F11 -3.779 0.633 4.257 -0.0001 -0.0010 0.0003
F12 -5.839 -0.620 0.980 0.0006 0.0007 -0.0008
H13 0.416 -0.209 -3.580 0.0001 0.0002 0.0000
H14 -2.128 -1.880 -2.167 0.0000 0.0003 0.0002
H15 -2.718 0.911 -3.894 0.0002 -0.0001 0.0000
H16 1.142 3.046 2.420 -0.0003 -0.0004 -0.0006
H17 4.617 0.399 2.227 0.0000 0.0001 -0.0001
H18 1.633 -3.553 -0.769 0.0000 0.0001 0.0001
H19 5.766 -5.761 -0.966 0.0000 -0.0001 -0.0001
H20 7.349 -2.948 0.302 0.0001 0.0001 0.0001
H21 -4.337 3.646 -1.088 0.0008 0.0022 0.0009
H22 -2.470 4.908 1.827 -0.0239 -0.0603 -0.0410

# C=CC[C@@H](C=C)S/C=C/C(C)C

atom x y z Fx Fy Fz
C1 -1.952 -1.239 -9.334 -0.0017 -0.0059 0.0012
C2 -0.811 -2.460 -7.450 -0.0196 -0.0649 0.0139
C3 1.218 -1.325 -5.840 -0.0009 -0.0050 0.0025
C4 0.447 -1.209 -3.049 0.0000 -0.0004 0.0000
C5 0.076 -3.774 -1.935 0.0000 -0.0002 0.0003
C6 -2.003 -4.502 -0.714 0.0004 0.0003 0.0000
S7 2.985 0.456 -1.404 0.0003 0.0002 -0.0005
C8 1.713 0.658 1.646 -0.0003 -0.0005 0.0000
C9 2.037 2.694 3.102 0.0002 0.0003 0.0004
C10 1.213 2.941 5.808 0.0001 0.0000 0.0002
C11 -0.427 5.301 6.115 -0.0001 -0.0006 0.0001
C12 -0.142 0.616 6.820 0.0000 0.0004 0.0005
H13 -3.415 -2.128 -10.445 0.0001 0.0004 -0.0001
H14 -1.438 0.681 -9.814 0.0007 0.0003 0.0007
H15 -1.489 -4.762 -6.918 0.0220 0.0746 -0.0172
H16 1.655 0.576 -6.502 -0.0006 0.0004 -0.0009
H17 2.950 -2.446 -5.982 0.0000 0.0001 -0.0002
H18 -1.274 -0.092 -2.857 -0.0002 0.0000 0.0001
H19 1.657 -5.066 -2.139 -0.0002 0.0002 -0.0001
H20 -3.590 -3.233 -0.480 0.0000 -0.0001 -0.0001
H21 -2.170 -6.379 0.070 -0.0001 0.0000 0.0001
H22 0.770 -1.026 2.326 0.0001 0.0001 0.0000
H23 2.985 4.329 2.303 0.0000 0.0002 -0.0001
H24 2.926 3.229 6.936 -0.0001 -0.0001 -0.0001
H25 -0.889 5.613 8.098 -0.0001 0.0001 -0.0001
H26 0.538 6.975 5.407 0.0001 0.0004 -0.0001
H27 -2.188 5.088 5.066 0.0001 0.0000 0.0000
H28 1.040 -1.065 6.704 0.0000 -0.0001 0.0000
H29 -1.873 0.261 5.758 -0.0002 -0.0001 -0.0002
H30 -0.660 0.900 8.793 0.0001 0.0000 -0.0004